Calculated deprotonation enthalpies (gas phase, 298.15 K, machine-learned potential, ±2 kJ/mol)

ON=Cc1cc[nH]n1:

ion formed: atom; deprotonation enthalpy (kJ/mol)
- ON=Cc1cc[n-]n1: N; 1407
- [O-]N=Cc1cc[nH]n1: O; 1499

ON=Cc1ccc(O)c(CCCC2CCNC2)c1:

- [O-]c1ccc(C=NO)cc1CCCC1CCNC1: O; 1410
- [O-]N=Cc1ccc(O)c(CCCC2CCNC2)c1: O; 1485
- ON=Cc1ccc(O)c(CCCC2CC[N-]C2)c1: N; 1610

ON=Cc1ccc[nH]1:

- [O-]N=Cc1ccc[nH]1: O; 1461
- ON=Cc1ccc[n-]1: N; 1466

ON=Cc1cccc(C(=NO)OC(F)(F)F)c1:

- [O-]N=C(OC(F)(F)F)c1cccc(C=NO)c1: O; 1419
- [O-]N=Cc1cccc(C(=NO)OC(F)(F)F)c1: O; 1454

ON=Cc1cccc(C(F)F)c1:

- [O-]N=Cc1cccc(C(F)F)c1: O; 1452

ON=Cc1cccc(O)c1:

- [O-]c1cccc(C=NO)c1: O; 1439
- [O-]N=Cc1cccc(O)c1: O; 1471

ON=Cc1cccc(OC(F)(F)F)c1:

- [O-]N=Cc1cccc(OC(F)(F)F)c1: O; 1449

ON=Cc1cccnc1:

- [O-]N=Cc1cccnc1: O; 1461

ON=Cc1cccnn1:

- [O-]N=Cc1cccnn1: O; 1445

ON=Cc1ccnc2ccc(NCc3ccccc3)nc12:

- ON=Cc1ccnc2ccc([N-]Cc3ccccc3)nc12: N; 1431
- [O-]N=Cc1ccnc2ccc(NCc3ccccc3)nc12: O; 1446

ON=Cc1ccncc1Cc1ccccn1:

- [O-]N=Cc1ccncc1Cc1ccccn1: O; 1434

ON=Cc1ccnnc1:

- [O-]N=Cc1ccnnc1: O; 1421